Bonds broken and formed (computed, gas phase, 298.15 K, bond dissociation enthalpies in kJ/mol, ±2 kJ/mol):

CNC(=O)CC1CO1 + OO -> CO + O=C(CC1CO1)NO; broken C-N in CNC(=O)CC1CO1 405.6, O-O in OO 209.5; formed C-O in CO 384.1, N-O in O=C(CC1CO1)NO 303.2; ΔH 615.1 - 687.3 = -72.2 kJ/mol